A relaxed molecule: calculated positions (Å); atoms in the order of the SMILES, hydrogens last

{"atoms": ["C", "C", "C", "C", "C", "C", "C", "C", "F", "H", "H", "H", "H", "H", "H", "H", "H", "H", "H", "H", "H", "H"],
 "positions": [[-0.992, -0.818, -2.503], [-0.194, 0.267, -1.795], [-0.261, 0.196, -0.273], [0.527, 1.322, 0.386], [0.296, 1.339, 1.891], [0.423, -0.033, 2.48], [0.409, -1.149, 1.749], [0.221, -1.142, 0.265], [1.447, -1.47, -0.34], [-0.974, -0.672, -3.581], [-2.035, -0.81, -2.183], [-0.585, -1.808, -2.301], [-0.562, 1.249, -2.1], [0.852, 0.215, -2.102], [-1.311, 0.282, 0.034], [0.247, 2.281, -0.053], [1.589, 1.17, 0.18], [-0.701, 1.734, 2.113], [1.002, 2.011, 2.382], [0.533, -0.11, 3.555], [0.535, -2.114, 2.222], [-0.466, -1.938, -0.026]]}

Bonds of each atom but hydrogen, with their lengths:
C1: C2 1.522, H10 1.088, H11 1.091, H12 1.089
C2: C1 1.522, C3 1.525, H13 1.092, H14 1.091
C3: C2 1.525, C4 1.524, C8 1.521, H15 1.097
C4: C3 1.524, C5 1.523, H16 1.091, H17 1.092
C5: C4 1.523, C6 1.498, H18 1.095, H19 1.091
C6: C5 1.498, C7 1.334, H20 1.083
C7: C6 1.334, C8 1.496, H21 1.082
C8: C3 1.521, C7 1.496, F9 1.406, H22 1.091
F9: C8 1.406

Double bond: C6=C7

SMILES: CC[C@@H]1CCC=C[C@@H]1F